# Calculated effects of one substituent (isolated molecules, 298.15 K, ±0.02 eV)

## Bond dissociation enthalpy

substituent: molecule | product | bond dissociation enthalpy (eV)
allyl: C#CCc1ccc(CC=C)s1 | C#CCc1[c]cc(CC=C)s1 + [H] | 4.998
fluoro: C#CCc1ccc(F)s1 | C#CCc1[c]cc(F)s1 + [H] | 5.006
4-fluorophenyl: C#CCc1ccc(-c2ccc(F)cc2)s1 | C#CCc1[c]cc(-c2ccc(F)cc2)s1 + [H] | 5.007
H: C#CCc1cccs1 | C#CCc1[c]ccs1 + [H] | 5.008
ethynyl: C#CCc1ccc(C#C)s1 | C#CCc1[c]cc(C#C)s1 + [H] | 5.016
4-methoxyphenyl: C#CCc1ccc(-c2ccc(OC)cc2)s1 | C#CCc1[c]cc(-c2ccc(OC)cc2)s1 + [H] | 5.019

amino: NN1CCC(c2ccccc2)CC1 | NN1C[CH]C(c2ccccc2)CC1 + [H] | 4.341
hydroxy: ON1CCC(c2ccccc2)CC1 | ON1C[CH]C(c2ccccc2)CC1 + [H] | 4.341
tert-butyl: CC(C)(C)N1CCC(c2ccccc2)CC1 | CC(C)(C)N1C[CH]C(c2ccccc2)CC1 + [H] | 4.344
chloro: ClN1CCC(c2ccccc2)CC1 | ClN1C[CH]C(c2ccccc2)CC1 + [H] | 4.345
fluoro: FN1CCC(c2ccccc2)CC1 | FN1C[CH]C(c2ccccc2)CC1 + [H] | 4.345
ethyl: CCN1CCC(c2ccccc2)CC1 | CCN1C[CH]C(c2ccccc2)CC1 + [H] | 4.347
aminomethyl: NCN1CCC(c2ccccc2)CC1 | NCN1C[CH]C(c2ccccc2)CC1 + [H] | 4.348
acetoxy: CC(=O)ON1CCC(c2ccccc2)CC1 | CC(=O)ON1C[CH]C(c2ccccc2)CC1 + [H] | 4.348
ethynyl: C#CN1CCC(c2ccccc2)CC1 | C#CN1C[CH]C(c2ccccc2)CC1 + [H] | 4.354
hydroxymethyl: OCN1CCC(c2ccccc2)CC1 | OCN1C[CH]C(c2ccccc2)CC1 + [H] | 4.355
isopropyl: CC(C)N1CCC(c2ccccc2)CC1 | CC(C)N1C[CH]C(c2ccccc2)CC1 + [H] | 4.358
cyano: N#CN1CCC(c2ccccc2)CC1 | N#CN1C[CH]C(c2ccccc2)CC1 + [H] | 4.362

## Deprotonation enthalpy

substituent: molecule | product | deprotonation enthalpy (eV)
formyl: CC(C)CNCC=O | CC(C)C[N-]CC=O | 16.298
acetamido: CC(=O)NCNCC(C)C | CC(=O)NC[N-]CC(C)C | 16.309
hydroxymethyl: CC(C)CNCCO | CC(C)C[N-]CCO | 16.365
acetyl: CC(=O)CNCC(C)C | CC(=O)C[N-]CC(C)C | 16.406
hydroxy: CC(C)CNCO | CC(C)C[N-]CO | 16.418
methoxycarbonyl: COC(=O)CNCC(C)C | COC(=O)C[N-]CC(C)C | 16.590
aminomethyl: CC(C)CNCCN | CC(C)C[N-]CCN | 16.602
ethynyl: C#CCNCC(C)C | C#CC[N-]CC(C)C | 16.626
tert-butyl: CC(C)CNCC(C)(C)C | CC(C)C[N-]CC(C)(C)C | 16.655
cyclopropyl: CC(C)CNCC1CC1 | CC(C)C[N-]CC1CC1 | 16.788
methyl: CCNCC(C)C | CC[N-]CC(C)C | 16.824
H: CNCC(C)C | C[N-]CC(C)C | 16.920